Calculated reaction enthalpies from bond strengths (gas phase, 298.15 K, bond dissociation enthalpies in kJ/mol, ±3 kJ/mol)

CC(=O)Oc1cc2ccc(C3CC3)cc2o1 + hydrogen, [H][H] → CC(=O)Oc1cc2ccccc2o1 + cyclopropane, C1CC1: ΔH -21.5 kJ/mol
  broken: C-C in CC(=O)Oc1cc2ccc(C3CC3)cc2o1 471.5, H-H in hydrogen, [H][H] 435.4
  formed: C-H in CC(=O)Oc1cc2ccccc2o1 473.7, C-H in cyclopropane, C1CC1 454.7